**Bond dissociation enthalpies, calculated (isolated molecules, 298.15 K, some bonds left out, from a machine-learned potential, ±2 kJ/mol)**

**CSCCc1cccc(CN)c1**

| bond | radicals formed | bond dissociation enthalpy (kJ/mol) |
| --- | --- | --- |
| C-H | CSCCc1cc[c]c(CN)c1 + [H] | 472 |
| C-H | CSCCc1[c]ccc(CN)c1 + [H] | 471 |
| C-H | CSCCc1[c]c(CN)ccc1 + [H] | 471 |
| C-H | CSCCc1c[c]cc(CN)c1 + [H] | 470 |
| C-C | [CH2]CSC + NCc1c[c]ccc1 | 429 |
| N-H | CSCCc1cccc(C[NH])c1 + [H] | 419 |
| C-C | CSCCc1c[c]ccc1 + [CH2]N | 399 |
| C-H | [CH2]SCCc1cccc(CN)c1 + [H] | 392 |
| C-H | CS[CH]Cc1cccc(CN)c1 + [H] | 392 |
| C-H | CSC[CH]c1cccc(CN)c1 + [H] | 366 |
| C-H | CSCCc1cccc([CH]N)c1 + [H] | 337 |
| C-S | C[S] + [CH2]Cc1cccc(CN)c1 | 310 |
| C-S | [CH3] + NCc1cccc(CC[S])c1 | 309 |
| C-N | [CH2]c1cccc(CCSC)c1 + [NH2] | 307 |
| C-C | [CH2]SC + [CH2]c1cccc(CN)c1 | 294 |

**C=CC(Cl)NC(=O)c1ccccc1**

| bond | radicals formed | bond dissociation enthalpy (kJ/mol) |
| --- | --- | --- |
| C-H | C=CC(Cl)NC(=O)c1cc[c]cc1 + [H] | 473 |
| C-H | C=CC(Cl)NC(=O)c1c[c]ccc1 + [H] | 473 |
| C-H | [CH]=CC(Cl)NC(=O)c1ccccc1 + [H] | 466 |
| C-H | C=CC(Cl)NC(=O)c1[c]cccc1 + [H] | 463 |
| C-H | C=[C]C(Cl)NC(=O)c1ccccc1 + [H] | 455 |
| N-H | C=CC(Cl)[N]C(=O)c1ccccc1 + [H] | 450 |
| C-C | C=CC(Cl)N[C]=O + [c]1ccccc1 | 428 |
| C-N | C=CC([NH])Cl + O=[C]c1ccccc1 | 403 |
| C-C | [CH]=C + O=C(N[CH]Cl)c1ccccc1 | 400 |
| C-H | C=C[C](Cl)NC(=O)c1ccccc1 + [H] | 358 |
| C-N | C=C[CH]Cl + [NH]C(=O)c1ccccc1 | 332 |
| C-Cl | C=C[CH]NC(=O)c1ccccc1 + [Cl] | 269 |

**CC(=O)NCOC(=O)NCC#N**

| bond | radicals formed | bond dissociation enthalpy (kJ/mol) |
| --- | --- | --- |
| N-H | CC(=O)[N]COC(=O)NCC#N + [H] | 464 |
| N-H | CC(=O)NCOC(=O)[N]CC#N + [H] | 463 |
| C-C | [CH2]NC(=O)OCNC(C)=O + [C]#N | 461 |
| C-N | CC(=O)NCO[C]=O + N#CC[NH] | 429 |
| C-O | CC(=O)NC[O] + N#CCN[C]=O | 428 |
| C-H | CC(=O)N[CH]OC(=O)NCC#N + [H] | 423 |
| C-N | CC([NH])=O + [CH2]OC(=O)NCC#N | 419 |
| C-N | C[C]=O + N#CCNC(=O)OC[NH] | 415 |
| C-H | [CH2]C(=O)NCOC(=O)NCC#N + [H] | 412 |
| C-C | [CH3] + N#CCNC(=O)OCN[C]=O | 375 |
| C-O | [CH2]NC(C)=O + N#CCNC([O])=O | 374 |
| C-H | CC(=O)NCOC(=O)N[CH]C#N + [H] | 361 |
| C-N | CC(=O)NCOC([NH])=O + [CH2]C#N | 361 |

**CC(C)c1cnc(F)nc1**

| bond | radicals formed | bond dissociation enthalpy (kJ/mol) |
| --- | --- | --- |
| C-F | CC(C)c1cn[c]nc1 + [F] | 542 |
| C-H | CC(C)c1[c]nc(F)nc1 + [H] | 447 |
| C-C | C[CH]C + Fc1nc[c]cn1 | 437 |
| C-H | [CH2]C(C)c1cnc(F)nc1 + [H] | 426 |
| C-H | C[C](C)c1cnc(F)nc1 + [H] | 366 |
| C-C | [CH3] + C[CH]c1cnc(F)nc1 | 325 |

**ClCCC(Cc1ccccc1)C1CC1**

| bond | radicals formed | bond dissociation enthalpy (kJ/mol) |
| --- | --- | --- |
| C-H | ClCCC(Cc1cc[c]cc1)C1CC1 + [H] | 473 |
| C-H | ClCCC(Cc1c[c]ccc1)C1CC1 + [H] | 471 |
| C-H | ClCCC(Cc1[c]cccc1)C1CC1 + [H] | 470 |
| C-H | ClCCC(Cc1ccccc1)C1[CH]C1 + [H] | 454 |
| C-H | ClCCC(Cc1ccccc1)[C]1CC1 + [H] | 445 |
| C-C | [CH2]C(CCCl)C1CC1 + [c]1ccccc1 | 433 |
| C-H | ClC[CH]C(Cc1ccccc1)C1CC1 + [H] | 413 |
| C-C | ClCC[CH]Cc1ccccc1 + [CH]1CC1 | 413 |
| C-H | Cl[CH]CC(Cc1ccccc1)C1CC1 + [H] | 407 |
| C-H | ClCC[C](Cc1ccccc1)C1CC1 + [H] | 402 |
| C-C | [CH2]Cl + [CH2]C(Cc1ccccc1)C1CC1 | 374 |
| C-H | ClCCC([CH]c1ccccc1)C1CC1 + [H] | 368 |
| C-C | [CH2]CCl + [CH](Cc1ccccc1)C1CC1 | 366 |
| C-Cl | [Cl] + [CH2]CC(Cc1ccccc1)C1CC1 | 357 |
| C-C | ClCC[CH]C1CC1 + [CH2]c1ccccc1 | 316 |

**FC(F)(F)Oc1cccnc1**

| bond | radicals formed | bond dissociation enthalpy (kJ/mol) |
| --- | --- | --- |
| C-F | [F] + F[C](F)Oc1cccnc1 | 531 |
| C-H | FC(F)(F)Oc1[c]ccnc1 + [H] | 475 |
| C-H | FC(F)(F)Oc1c[c]cnc1 + [H] | 474 |
| C-O | [O]C(F)(F)F + [c]1cccnc1 | 457 |
| C-H | FC(F)(F)Oc1cc[c]nc1 + [H] | 455 |
| C-H | FC(F)(F)Oc1[c]nccc1 + [H] | 449 |
| C-O | F[C](F)F + [O]c1cccnc1 | 341 |

**CN(C)CC#CCc1ccccc1**

| bond | radicals formed | bond dissociation enthalpy (kJ/mol) |
| --- | --- | --- |
| C-C | [CH2]N(C)C + [C]#CCc1ccccc1 | 485 |
| C-H | CN(C)CC#CCc1cc[c]cc1 + [H] | 472 |
| C-H | CN(C)CC#CCc1[c]cccc1 + [H] | 472 |
| C-H | CN(C)CC#CCc1c[c]ccc1 + [H] | 471 |
| C-C | [C]#CCN(C)C + [CH2]c1ccccc1 | 464 |
| C-H | [CH2]N(C)CC#CCc1ccccc1 + [H] | 392 |
| C-C | [CH2]C#CCN(C)C + [c]1ccccc1 | 379 |
| C-H | CN(C)[CH]C#CCc1ccccc1 + [H] | 342 |
| C-N | [CH3] + C[N]CC#CCc1ccccc1 | 335 |
| C-H | CN(C)CC#C[CH]c1ccccc1 + [H] | 328 |
| C-N | C[N]C + [CH2]C#CCc1ccccc1 | 283 |

**CC(=O)NC(N)Cc1ccc(C#N)cc1**

| bond | radicals formed | bond dissociation enthalpy (kJ/mol) |
| --- | --- | --- |
| C-C | CC(=O)NC(N)Cc1cc[c]cc1 + [C]#N | 561 |
| C-H | CC(=O)NC(N)Cc1c[c]c(C#N)cc1 + [H] | 478 |
| C-H | CC(=O)NC(N)Cc1[c]cc(C#N)cc1 + [H] | 473 |
| N-H | CC(=O)[N]C(N)Cc1ccc(C#N)cc1 + [H] | 452 |
| N-H | CC(=O)NC([NH])Cc1ccc(C#N)cc1 + [H] | 421 |
| C-H | [CH2]C(=O)NC(N)Cc1ccc(C#N)cc1 + [H] | 412 |
| C-N | C[C]=O + N#Cc1ccc(CC([NH])N)cc1 | 407 |
| C-N | CC([NH])=O + N#Cc1ccc(C[CH]N)cc1 | 387 |
| C-H | CC(=O)N[C](N)Cc1ccc(C#N)cc1 + [H] | 384 |
| C-H | CC(=O)NC(N)[CH]c1ccc(C#N)cc1 + [H] | 380 |
| C-C | [CH3] + N#Cc1ccc(CC(N)N[C]=O)cc1 | 370 |
| C-N | CC(=O)N[CH]Cc1ccc(C#N)cc1 + [NH2] | 353 |
| C-C | CC(=O)N[CH]N + [CH2]c1ccc(C#N)cc1 | 304 |